# Conformers of C=C[C@@H]1NC[C@@H](C)C[C@]1(Cl)C(=O)OC (computed, isolated molecules, atoms numbered as in the SMILES, hydrogens last, machine-learned potential, ±0.4 kJ/mol)

conformer	shape	relative energy (kJ/mol)
1	C1-C2-C3-N4 -6°; C8-C9-C11-O12 -54°; C9-C11-O13-C14 176°; C2 on C3 equatorial; C7 on C6 equatorial; Cl10 on C9 equatorial; C11 on C9 axial	0.00
2	C1-C2-C3-N4 -10°; C8-C9-C11-O12 -91°; C9-C11-O13-C14 -176°; C2 on C3 equatorial; C7 on C6 equatorial; Cl10 on C9 equatorial; C11 on C9 axial; hydrogen bond N4-H···O12 2.25 Å	0.38
3	C1-C2-C3-N4 -131°; C8-C9-C11-O12 -118°; C9-C11-O13-C14 180°; C2 on C3 equatorial; C7 on C6 equatorial; Cl10 on C9 equatorial; C11 on C9 axial	1.11
4	C1-C2-C3-N4 -123°; C8-C9-C11-O12 -159°; C9-C11-O13-C14 177°; C2 on C3 equatorial; C7 on C6 equatorial; Cl10 on C9 equatorial; C11 on C9 axial	2.97
5	C1-C2-C3-N4 -9°; C8-C9-C11-O12 102°; C9-C11-O13-C14 -179°; C2 on C3 equatorial; C7 on C6 equatorial; Cl10 on C9 equatorial; C11 on C9 axial	6.13